**Geometry and vibrations (calculated, isolated molecules, Å, at the energy minimum)**

FC(F)(F)O/C=C\C=C\Cc1ccccc1, C12H11F3O

Frequencies (harmonic, cm-1): 11, 23, 30, 33, 86, 92, 162, 178, 201, 248, 278, 335, 410, 426, 433, 476, 496, 503, 574, 625, 629, 629, 656, 712, 733, 741, 771, 813, 823, 860, 907, 924, 932, 956, 987, 1005, 1008, 1008, 1022, 1051, 1070, 1100, 1161, 1172, 1198, 1202, 1206, 1231, 1242, 1277, 1300, 1322, 1334, 1335, 1362, 1372, 1443, 1481, 1488, 1535, 1634, 1655, 1675, 1726, 3022, 3057, 3136, 3170, 3171, 3181, 3186, 3192, 3195, 3207, 3234
Zero-point energy: 5.583 eV
Entropy at 298.15 K (vibrations below 60 cm^-1 counted as 60): 511.6 J/(mol K)
Rotational constants (GHz): 0.797, 0.248, 0.210

27
FC(F)(F)O/C=C\C=C\Cc1ccccc1
H 2.839 -1.419 -1.087
H -0.326 -0.010 -0.401
H 1.749 2.311 2.743
H 1.725 -2.285 0.935
H 1.326 -0.578 -2.910
C -0.117 -0.182 -1.450
H 3.068 0.294 -1.318
H 1.177 0.408 4.220
F -4.255 0.709 0.867
H -3.334 0.077 -2.710
C 1.731 -1.278 1.332
C 1.416 -1.058 2.668
C 2.055 1.078 1.015
C 1.139 -0.408 -1.854
C -4.123 0.513 -0.429
H 1.168 -1.893 3.307
C 2.350 -0.450 -0.963
C 1.419 0.235 3.181
F -4.588 1.586 -1.073
C 2.055 -0.214 0.491
C -1.239 -0.158 -2.370
F -4.896 -0.516 -0.786
C 1.741 1.303 2.351
O -2.823 0.288 -0.687
C -2.506 0.062 -2.020
H -1.053 -0.328 -3.422
H 2.302 1.912 0.371

FC(F)(F)O/C=C/C=C\Oc1ccccc1, C11H9F3O2

Frequencies (harmonic, cm-1): 8, 24, 34, 54, 87, 124, 131, 151, 242, 270, 297, 376, 418, 420, 441, 476, 501, 513, 568, 622, 625, 635, 688, 703, 719, 768, 773, 826, 840, 863, 904, 912, 928, 965, 982, 1000, 1017, 1041, 1058, 1099, 1157, 1168, 1173, 1188, 1206, 1245, 1256, 1277, 1307, 1324, 1328, 1353, 1363, 1439, 1492, 1530, 1640, 1646, 1680, 1732, 3180, 3187, 3194, 3199, 3204, 3205, 3210, 3214, 3215
Zero-point energy: 4.923 eV
Entropy at 298.15 K (vibrations below 60 cm^-1 counted as 60): 508.4 J/(mol K)
Rotational constants (GHz): 1.800, 0.139, 0.137

25
FC(F)(F)O/C=C/C=C\Oc1ccccc1
C -1.617 -0.684 0.010
F -2.430 -5.026 2.371
H 0.765 4.727 -0.852
C -1.606 -4.274 3.106
C 0.461 2.609 -0.831
C -0.998 0.202 -0.777
F -2.367 -3.618 3.985
H 0.157 -1.657 0.832
C 2.865 2.458 -2.229
H -2.698 -0.667 0.017
C 2.358 3.700 -1.856
C 0.973 1.379 -1.225
H -2.657 -2.612 1.639
C 2.176 1.295 -1.919
H -0.455 2.663 -0.261
F -0.787 -5.066 3.764
H 2.895 4.604 -2.103
O 0.359 0.187 -0.922
C -0.924 -1.655 0.830
C -1.581 -2.537 1.581
H 3.799 2.395 -2.770
H -1.529 0.928 -1.378
C 1.160 3.769 -1.158
O -0.867 -3.442 2.351
H 2.548 0.322 -2.205

FC(F)(F)O/C=C/C=C\c1ccncc1, C10H8F3NO

Frequencies (harmonic, cm-1): 13, 33, 49, 64, 108, 154, 175, 201, 277, 298, 381, 391, 436, 452, 463, 508, 559, 625, 635, 672, 688, 714, 748, 768, 817, 834, 868, 890, 907, 949, 984, 999, 1005, 1009, 1091, 1104, 1113, 1165, 1212, 1221, 1237, 1243, 1254, 1284, 1300, 1327, 1358, 1365, 1439, 1455, 1530, 1593, 1640, 1662, 1717, 3154, 3173, 3174, 3174, 3193, 3198, 3204, 3211
Zero-point energy: 4.492 eV
Entropy at 298.15 K (vibrations below 60 cm^-1 counted as 60): 484.8 J/(mol K)
Rotational constants (GHz): 1.580, 0.198, 0.185

23
FC(F)(F)O/C=C/C=C\c1ccncc1
F -1.723 3.725 3.521
H -0.022 0.393 3.280
C -1.106 2.569 3.637
H -0.407 -2.234 -4.562
C -0.356 0.808 2.339
H 1.255 0.767 -1.107
C 0.084 -2.083 -2.479
H 0.927 1.481 -3.447
F -1.816 1.781 4.445
H 1.062 -2.763 -0.017
H -0.164 -3.113 -2.265
C 0.694 -1.747 -0.096
O -0.973 2.044 2.403
N 0.233 -0.332 -4.120
C 0.405 -1.096 1.046
C 0.682 0.469 -3.151
C -0.206 0.213 1.156
F 0.073 2.768 4.228
C 0.532 -1.236 -1.464
H -0.578 0.713 0.272
C -0.053 -1.589 -3.769
C 0.851 0.073 -1.830
H 0.605 -1.610 1.979

FC(F)(F)O/C=C\C=C/c1ccncc1, C10H8F3NO

Frequencies (harmonic, cm-1): 16, 28, 40, 71, 96, 133, 190, 198, 255, 358, 387, 423, 440, 452, 482, 562, 584, 627, 630, 672, 690, 737, 767, 771, 790, 813, 866, 891, 907, 941, 985, 1002, 1005, 1008, 1052, 1091, 1107, 1130, 1214, 1220, 1235, 1243, 1262, 1277, 1290, 1322, 1360, 1396, 1440, 1474, 1530, 1592, 1639, 1658, 1713, 3163, 3172, 3174, 3189, 3194, 3202, 3209, 3233
Zero-point energy: 4.500 eV
Entropy at 298.15 K (vibrations below 60 cm^-1 counted as 60): 482.7 J/(mol K)
Rotational constants (GHz): 2.049, 0.189, 0.181

23
FC(F)(F)O/C=C\C=C/c1ccncc1
O -1.703 2.396 -1.627
F -3.351 2.177 -3.105
C -2.781 2.971 -2.197
C 0.899 -1.929 0.158
H -1.188 -0.324 0.191
C 1.015 -3.212 0.680
C 2.250 -1.177 1.966
H 0.362 -1.769 -0.765
C -0.945 0.605 -0.302
H 2.379 1.087 0.437
H 0.528 2.167 -0.532
F -2.385 4.077 -2.789
C 2.298 -2.490 2.410
H 2.851 -2.741 3.305
F -3.721 3.275 -1.302
H 0.545 -4.045 0.174
H -2.948 0.829 -1.007
N 1.692 -3.508 1.791
C 0.396 1.148 -0.195
H 2.767 -0.400 2.512
C 1.518 -0.866 0.818
C -1.940 1.210 -0.953
C 1.463 0.519 0.333

FC(F)(F)O/C=C\C=C\c1ccncc1, C10H8F3NO

Frequencies (harmonic, cm-1): 13, 19, 44, 66, 122, 139, 146, 188, 266, 307, 383, 408, 424, 444, 471, 556, 571, 615, 626, 644, 677, 741, 747, 757, 819, 869, 872, 890, 912, 924, 978, 1001, 1004, 1008, 1071, 1091, 1109, 1161, 1214, 1226, 1243, 1254, 1266, 1277, 1316, 1322, 1338, 1367, 1437, 1451, 1531, 1599, 1641, 1671, 1711, 3148, 3172, 3175, 3186, 3191, 3196, 3204, 3234
Zero-point energy: 4.491 eV
Entropy at 298.15 K (vibrations below 60 cm^-1 counted as 60): 486.0 J/(mol K)
Rotational constants (GHz): 1.749, 0.185, 0.172

23
FC(F)(F)O/C=C\C=C\c1ccncc1
C 2.450 -1.833 0.361
H 0.836 0.305 0.013
C -1.466 1.771 -0.362
H 0.626 -2.787 0.313
C -2.393 2.789 -0.520
H 3.042 -2.723 0.503
C -1.025 -0.692 -0.046
H -5.213 1.197 -0.463
H -2.057 3.813 -0.624
O 3.153 -0.642 0.277
F 4.994 0.474 0.374
C -3.294 0.254 -0.272
F 4.752 -1.190 1.722
C 4.479 -0.731 0.501
H -0.413 2.012 -0.345
N -3.717 2.602 -0.556
C 1.120 -1.827 0.253
C -4.141 1.344 -0.433
F 5.081 -1.548 -0.365
C -1.914 0.454 -0.229
H -1.512 -1.660 0.013
C 0.315 -0.642 0.062
H -3.705 -0.742 -0.177

FC(F)(F)c1ccc(/C=C/C=C/[SiH3])cc1, C11H11F3Si

Frequencies (harmonic, cm-1): 3, 24, 48, 55, 83, 125, 138, 177, 192, 221, 254, 290, 323, 394, 404, 414, 424, 508, 517, 586, 600, 626, 644, 646, 673, 747, 772, 808, 812, 849, 853, 867, 896, 947, 954, 968, 975, 980, 990, 1030, 1034, 1091, 1129, 1146, 1177, 1201, 1208, 1212, 1243, 1310, 1323, 1332, 1343, 1359, 1362, 1445, 1555, 1614, 1629, 1664, 1679, 2245, 2248, 2254, 3119, 3131, 3144, 3160, 3183, 3197, 3208, 3216
Zero-point energy: 5.082 eV
Entropy at 298.15 K (vibrations below 60 cm^-1 counted as 60): 520.0 J/(mol K)
Rotational constants (GHz): 2.387, 0.135, 0.131

26
FC(F)(F)c1ccc(/C=C/C=C/[SiH3])cc1
H -1.561 1.279 3.686
C -0.262 0.195 1.618
H 0.527 -0.776 5.942
F 0.073 -1.126 -5.640
C 0.985 -1.045 -2.980
C 0.145 0.071 -5.044
F 1.244 0.673 -5.525
H 0.679 -0.764 3.309
C 0.360 -0.269 -0.767
C -0.087 -0.043 3.037
H 1.679 -1.917 -1.154
H 1.528 -1.735 -3.610
H -0.968 1.428 -0.748
H -0.161 1.460 6.521
C 0.193 -0.055 -3.552
H -1.028 0.908 1.335
H -1.118 1.603 -3.191
C -0.424 0.726 -1.363
H 1.210 -1.156 1.014
F -0.904 0.787 -5.457
C 0.469 -0.436 0.682
H -1.784 -0.287 6.425
Si -0.547 0.228 5.804
C -0.805 0.565 4.002
C -0.508 0.833 -2.742
C 1.066 -1.145 -1.600